Computed bonds broken and formed (isolated molecules, 298.15 K, bond dissociation enthalpies in kcal/mol, from a machine-learned potential, ±0.4 kcal/mol)

CC(=S)OCBr + Cl (hydrogen chloride) → CC(=S)Cl + OCBr; broken C-O in CC(=S)OCBr 91.3, Cl-H in Cl (hydrogen chloride) 103.0; formed C-Cl in CC(=S)Cl 79.4, O-H in OCBr 105.0; ΔH 194.3 - 184.4 = 9.9 kcal/mol

CC(=S)OCC#N + C (methane) → CCC#N + CC(O)=S; broken C-O in CC(=S)OCC#N 51.3, C-H in C (methane) 104.7; formed C-C in CCC#N 83.7, O-H in CC(O)=S 84.6; ΔH 156.0 - 168.3 = -12.3 kcal/mol